Calculated electron affinities of radicals (isolated molecules, 298.15 K, ±1.9 kJ/mol)

| radical | anion | electron affinity (kJ/mol) |
| --- | --- | --- |
| CP(C)C1[N]C1CCl | CP(C)C1[N-]C1CCl | 168.9 |